## Isomers of C7H13N2O2P, calculated (gas phase, 298.15 K, ±0.9 kJ/mol)

isomer: enthalpy above the lowest of these (kJ/mol)
- C=C[C@H](N/C=C\P(C)C)[N+](=O)[O-]: 0
- C=C[C@H](N/C=C/P(C)C)[N+](=O)[O-]: 1